Deprotonation enthalpies, calculated (isolated molecules, 298.15 K, machine-learned potential, ±0.02 eV)

NNc1ccn[nH]1

ion formed: atom, deprotonation enthalpy (eV)
NNc1ccn[n-]1: N, 15.153
N[N-]c1ccn[nH]1: N, 15.594
[NH-]Nc1ccn[nH]1: N, 16.170

NNc1ccnc(CCO)n1

N[N-]c1ccnc(CCO)n1: N, 14.799
[NH-]Nc1ccnc(CCO)n1: N, 15.758
NNc1ccnc(CC[O-])n1: O, 16.209